Electron affinities of radicals, computed (isolated molecules, 298.15 K, ±2 kJ/mol):

radical: anion; electron affinity (kJ/mol)
COCCOCO[CH]C(C)=O: COCCOCO[CH-]C(C)=O; 140.3
COCCOCO[CH]C(=O)O: COCCOCO[CH-]C(=O)O; 152.1
COCCOCO[CH]S(C)=O: COCCOCO[CH-]S(C)=O; 164.5
[CH2]S(=O)COCOCCOC: [CH2-]S(=O)COCOCCOC; 193.6
[CH2]C(=O)COCOCCOC: [CH2-]C(=O)COCOCCOC; 199.8
COCCOCOCC([O])=O: COCCOCOCC(=O)[O-]; 353.7